**Conformers (calculated, isolated molecules, atoms numbered as in the SMILES, hydrogens last, ±0.1 kcal/mol)**

N#Cc1ncnc(OC(=O)[C@H]2CC[C@@H]3CCC[C@@H]32)n1

{"conformer": "1", "shape": "N6-C7-O8-C9 -61°; C7-O8-C9-O10 -13°; O8-C9-C11-C12 159°", "delta_e_kcal_per_mol": 0.00}
{"conformer": "2", "shape": "N6-C7-O8-C9 -126°; C7-O8-C9-O10 17°; O8-C9-C11-C12 81°", "delta_e_kcal_per_mol": 0.11}
{"conformer": "3", "shape": "N6-C7-O8-C9 67°; C7-O8-C9-O10 9°; O8-C9-C11-C12 93°", "delta_e_kcal_per_mol": 0.34}
{"conformer": "4", "shape": "N6-C7-O8-C9 -75°; C7-O8-C9-O10 -4°; O8-C9-C11-C12 -47°", "delta_e_kcal_per_mol": 0.54}
{"conformer": "5", "shape": "N6-C7-O8-C9 104°; C7-O8-C9-O10 -3°; O8-C9-C11-C12 -47°", "delta_e_kcal_per_mol": 0.60}

CS(=O)(=O)COc1cncnc1F

{"conformer": "1", "shape": "C1-S2-C5-O6 -63°; S2-C5-O6-C7 -90°; C5-O6-C7-C8 118°", "delta_e_kcal_per_mol": 0.00}
{"conformer": "2", "shape": "C1-S2-C5-O6 58°; S2-C5-O6-C7 79°; C5-O6-C7-C8 66°", "delta_e_kcal_per_mol": 0.29}
{"conformer": "3", "shape": "C1-S2-C5-O6 -55°; S2-C5-O6-C7 -177°; C5-O6-C7-C8 2°", "delta_e_kcal_per_mol": 1.66}
{"conformer": "4", "shape": "C1-S2-C5-O6 -61°; S2-C5-O6-C7 155°; C5-O6-C7-C8 118°", "delta_e_kcal_per_mol": 2.18}